Computed bond strengths (isolated molecules, 298.15 K, some bonds left out, ±0.5 kcal/mol):

**CSCCCSC**

bond: radicals formed | bond dissociation enthalpy (kcal/mol)
C-S: [CH3] + CSCCC[S] | 70.6
C-S: C[S] + [CH2]CCSC | 73.1
C-C: [CH2]SC + [CH2]CSC | 81.0
C-H: CS[CH]CCSC + [H] | 92.9
C-H: [CH2]SCCCSC + [H] | 93.1
C-H: CSC[CH]CSC + [H] | 96.6

**COC(=O)c1nc(C(N)=O)c[nH]1**

C-O: [CH3] + NC(=O)c1c[nH]c(C([O])=O)n1 | 90.7
C-H: [CH2]OC(=O)c1nc(C(N)=O)c[nH]1 + [H] | 99.6
C-O: C[O] + NC(=O)c1c[nH]c([C]=O)n1 | 102.0
N-H: COC(=O)C1=NC(C(N)=O)=C[N]1 + [H] | 103.3
C-N: COC(=O)c1nc([C]=O)c[nH]1 + [NH2] | 103.9
C-C: COC(=O)c1n[c]c[nH]1 + N[C]=O | 110.3
C-C: CO[C]=O + NC(=O)c1c[nH][c]n1 | 112.2
C-H: COC(=O)c1nc(C(N)=O)[c][nH]1 + [H] | 122.3

**CC(C)(C)CCc1ccccc1**

C-C: [CH2]C(C)(C)C + [CH2]c1ccccc1 | 77.2
C-C: [CH3] + C[C](C)CCc1ccccc1 | 86.3
C-C: C[C](C)C + [CH2]Cc1ccccc1 | 86.5
C-H: CC(C)(C)C[CH]c1ccccc1 + [H] | 87.0
C-H: CC(C)(C)[CH]Cc1ccccc1 + [H] | 99.6
C-H: [CH2]C(C)(C)CCc1ccccc1 + [H] | 101.9
C-C: [CH2]CC(C)(C)C + [c]1ccccc1 | 102.2
C-H: CC(C)(C)CCc1c[c]ccc1 + [H] | 112.4
C-H: CC(C)(C)CCc1[c]cccc1 + [H] | 112.5
C-H: CC(C)(C)CCc1cc[c]cc1 + [H] | 112.9

**NC1NCCC1C=NO**

N-O: [N]=CC1CCNC1N + [OH] | 61.1
C-N: [NH2] + ON=CC1[CH]NCC1 | 81.2
O-H: NC1NCCC1C=N[O] + [H] | 83.7
C-H: NC1NCC[C]1C=NO + [H] | 84.6
C-H: N[C]1NCCC1C=NO + [H] | 90.3
C-H: NC1N[CH]CC1C=NO + [H] | 91.0
N-H: NC1[N]CCC1C=NO + [H] | 94.5
C-C: NC1[CH]CCN1 + [CH]=NO | 95.5
C-H: NC1NC[CH]C1C=NO + [H] | 98.4
N-H: [NH]C1NCCC1C=NO + [H] | 100.8
C-H: NC1NCCC1[C]=NO + [H] | 103.7

**CSc1nc(NC(C)=O)co1**

C-S: [CH3] + CC(=O)Nc1coc([S])n1 | 66.1
C-N: CSc1nc([NH])co1 + C[C]=O | 81.3
C-C: CSc1nc(N[C]=O)co1 + [CH3] | 90.1
C-S: C[S] + CC(=O)Nc1co[c]n1 | 94.2
N-H: CSc1nc([N]C(C)=O)co1 + [H] | 95.2
C-H: [CH2]Sc1nc(NC(C)=O)co1 + [H] | 95.9
C-H: [CH2]C(=O)Nc1coc(SC)n1 + [H] | 97.8
C-N: CSc1n[c]co1 + CC([NH])=O | 118.8
C-H: CSc1nc(NC(C)=O)[c]o1 + [H] | 121.8

**CC(=O)OCPc1ccc(F)cc1**

C-P: [CH2]OC(C)=O + Fc1ccc([PH])cc1 | 66.2
P-H: CC(=O)OC[P]c1ccc(F)cc1 + [H] | 79.5
C-O: CC([O])=O + [CH2]Pc1ccc(F)cc1 | 83.0
C-P: CC(=O)OC[PH] + Fc1cc[c]cc1 | 87.3
C-O: C[C]=O + [O]CPc1ccc(F)cc1 | 92.8
C-C: [CH3] + O=[C]OCPc1ccc(F)cc1 | 94.7
C-H: CC(=O)O[CH]Pc1ccc(F)cc1 + [H] | 95.8
C-H: [CH2]C(=O)OCPc1ccc(F)cc1 + [H] | 99.0
C-H: CC(=O)OCPc1[c]cc(F)cc1 + [H] | 112.4
C-H: CC(=O)OCPc1c[c]c(F)cc1 + [H] | 114.9
C-F: CC(=O)OCPc1cc[c]cc1 + [F] | 126.6